**Calculated reaction enthalpies from bond strengths (isolated molecules, 298.15 K, bond dissociation enthalpies in kcal/mol, from a machine-learned potential, ±0.5 kcal/mol)**

CCC1=CC(CC#N)C1 + chloromethane, CCl → methane, C + CCC1=CC(Cl)(CC#N)C1; broken H-C in CCC1=CC(CC#N)C1 92.0, C-Cl in chloromethane, CCl 83.6; formed H-C in methane, C 104.7, C-Cl in CCC1=CC(Cl)(CC#N)C1 78.7; ΔH 175.6 - 183.4 = -7.8 kcal/mol

CCC1=CCC1 + bromine, BrBr → CCC1=CC(Br)C1 + hydrogen bromide, Br; broken C-H in CCC1=CCC1 91.4, Br-Br in bromine, BrBr 46.0; formed C-Br in CCC1=CC(Br)C1 64.1, H-Br in hydrogen bromide, Br 87.2; ΔH 137.4 - 151.3 = -13.9 kcal/mol

COC1=CCC1 + hydrogen fluoride, F → fluoromethane, CF + OC1=CCC1; broken C-O in COC1=CCC1 57.9, F-H in hydrogen fluoride, F 136.3; formed C-F in fluoromethane, CF 110.3, O-H in OC1=CCC1 78.6; ΔH 194.2 - 188.9 = 5.3 kcal/mol